Distorted molecules: calculated positions (Å) and forces (eV/Å, ±0.009); atoms in the order of the SMILES, hydrogens last

**CC#C[C@H]1CN1C#CC**

Energy above the relaxed shape: 7.743 eV

atom x y z Fx Fy Fz
C1 -1.882 -2.938 -2.647 -15.781 -16.199 -20.449
C2 -1.312 -2.354 -1.913 24.019 24.702 31.010
C3 -0.503 -1.508 -0.870 -6.655 -6.893 -8.478
C4 0.254 -0.759 0.097 -0.146 -0.234 -0.148
C5 1.681 -0.419 -0.134 0.082 0.077 -0.022
N6 0.652 0.621 -0.284 0.084 0.138 -0.004
C7 0.587 1.538 0.721 0.002 0.004 0.002
C8 0.516 2.389 1.573 0.000 -0.006 -0.001
C9 0.427 3.442 2.582 0.001 -0.022 -0.009
H10 -1.234 -3.274 -3.455 -0.188 -0.597 -0.898
H11 -2.323 -3.814 -2.177 -0.611 -0.777 -0.360
H12 -2.683 -2.341 -3.078 -0.774 -0.203 -0.727
H13 -0.046 -0.875 1.130 -0.011 0.005 0.047
H14 2.324 -0.347 0.732 0.006 -0.001 0.022
H15 2.140 -0.720 -1.063 -0.021 -0.014 0.005
H16 0.146 3.033 3.551 -0.002 0.000 0.006
H17 -0.316 4.185 2.300 -0.010 0.013 -0.001
H18 1.384 3.947 2.694 0.006 0.006 0.003

**N#Cc1ccc([C@H](O)CC(=O)CS)cc1**

Energy above the relaxed shape: 1.973 eV

atom x y z Fx Fy Fz
N1 0.307 -4.205 -4.501 -0.011 0.014 0.007
C2 0.099 -3.462 -3.637 0.040 -0.035 0.016
C3 -0.156 -2.538 -2.570 1.017 -0.707 0.803
C4 0.543 -2.654 -1.366 -0.549 -0.320 -1.638
C5 0.290 -1.758 -0.342 3.584 -2.492 3.021
C6 -0.513 -0.761 -0.259 -6.664 1.354 -10.317
C7 -0.876 0.244 0.617 0.433 1.969 4.054
O8 -2.081 0.940 0.382 0.136 -0.548 -0.609
C9 0.300 1.215 0.714 0.048 0.343 0.297
C10 0.169 2.173 1.872 0.047 0.094 0.018
O11 -0.871 2.325 2.481 -0.026 -0.001 -0.009
C12 1.407 2.933 2.278 0.002 0.013 0.024
S13 2.446 1.859 3.311 0.003 -0.001 -0.013
C14 -1.349 -0.633 -1.701 1.932 -0.805 2.278
C15 -1.103 -1.528 -2.734 -0.608 1.326 1.051
H16 1.269 -3.444 -1.242 -0.020 0.062 0.063
H17 0.824 -1.855 0.595 0.695 -0.760 0.099
H18 -0.941 -0.311 1.561 -0.127 0.535 0.659
H19 -2.197 1.521 1.142 0.134 -0.071 0.073
H20 0.352 1.806 -0.206 -0.020 -0.037 -0.031
H21 1.246 0.679 0.807 -0.024 0.020 0.010
H22 1.133 3.836 2.817 0.003 -0.020 -0.009
H23 2.020 3.183 1.414 0.004 -0.001 -0.006
H24 1.551 1.715 4.295 -0.010 0.005 0.008
H25 -2.086 0.145 -1.815 0.033 0.021 0.153
H26 -1.643 -1.451 -3.667 -0.053 0.046 -0.005

**N=C(CCl)C[N+](=O)[O-]**

Energy above the relaxed shape: 1.155 eV

atom x y z Fx Fy Fz
N1 -1.401 -0.806 1.100 0.502 -0.264 -0.020
C2 -0.616 -0.302 0.245 -1.254 1.633 -0.993
C3 -0.908 0.837 -0.706 -0.629 0.306 0.070
Cl4 -2.585 1.397 -0.596 -0.076 0.097 -0.044
C5 0.725 -0.793 -0.039 0.917 -5.429 7.516
N6 1.836 0.070 0.287 0.142 1.485 -0.862
O7 2.053 0.809 -0.665 0.942 0.885 -0.357
O8 2.412 0.107 1.359 -0.437 -0.455 -0.243
H9 -2.307 -0.334 1.067 0.089 0.043 -0.039
H10 -0.726 0.524 -1.731 -0.011 -0.020 0.006
H11 -0.263 1.685 -0.498 0.006 -0.001 0.010
H12 0.891 -1.361 -0.876 0.323 -0.471 -2.434
H13 0.867 -1.685 0.895 -0.515 2.191 -2.609

**N#CC/C=C/C(=O)COc1ccccc1**

Energy above the relaxed shape: 2.266 eV

atom x y z Fx Fy Fz
N1 1.893 -3.484 -0.199 0.521 -1.670 -4.119
C2 1.732 -3.115 0.848 -0.474 2.719 5.421
C3 1.554 -2.454 2.199 -1.575 -0.803 -0.685
C4 0.276 -1.526 2.257 5.254 -1.755 4.641
C5 -0.431 -1.216 1.268 -4.218 2.666 -3.232
C6 -1.573 -0.177 1.420 1.636 -2.366 4.170
O7 -1.950 0.198 2.537 0.787 -0.076 -1.533
C8 -2.378 0.087 0.292 -3.140 2.161 -3.986
O9 -1.769 -0.127 -1.019 0.026 0.412 0.944
C10 -0.760 0.756 -1.311 -1.403 0.555 1.977
C11 -0.444 1.781 -0.495 1.979 3.694 1.942
C12 0.682 2.716 -0.832 -3.847 -6.734 -2.886
C13 1.322 2.448 -1.985 1.147 -0.766 -2.813
C14 0.958 1.330 -2.892 -1.258 4.038 6.255
C15 -0.091 0.621 -2.477 -0.563 -4.321 -2.873
H16 1.410 -3.262 2.932 0.021 0.179 -0.180
H17 2.459 -1.934 2.526 -0.201 0.123 -0.423
H18 0.200 -1.095 3.277 -0.412 -0.050 -0.928
H19 -0.368 -1.653 0.298 0.422 -0.218 -0.555
H20 -2.832 1.174 0.419 0.773 -2.184 -0.529
H21 -3.222 -0.635 0.192 0.494 0.529 0.704
H22 -0.942 2.072 0.459 0.252 -0.691 -0.973
H23 0.844 3.472 -0.253 1.157 4.303 3.294
H24 2.125 3.087 -2.339 0.027 0.015 0.200
H25 1.438 1.152 -3.722 2.454 -0.825 -4.125
H26 -0.371 -0.309 -3.044 0.140 1.064 0.295